Computed isomers (isolated molecules, 298.15 K)

C6H12OS (±0.008 eV):

| isomer | ΔH relative to the lowest isomer listed (eV) |
| --- | --- |
| C[C@H]1CCC[C@H](S)O1 | 0.000 |
| C[C@H]1CCC[C@@H](S)O1 | 0.026 |

C5H7ClN2S (±0.018 eV):

| isomer | ΔH relative to the lowest isomer listed (eV) |
| --- | --- |
| C#CCNC(=S)NCCl | 1.846 |
| CN(C)c1nc(Cl)cs1 | 0.525 |
| CCNc1nc(Cl)cs1 | 0.272 |
| C[C@H](CCl)c1ncns1 | 0.000 |
| CN(CCl)c1ccsn1 | 0.440 |

C12H20O (±0.01 eV):

| isomer | ΔH relative to the lowest isomer listed (eV) |
| --- | --- |
| C1CO[C@H]2C[C@H]3CC[C@@H]3CC[C@@H]2C1 | 0.000 |
| C1CO[C@H]2C[C@H]3CC[C@H]3CC[C@H]2C1 | 0.086 |
| C1CO[C@H]2C[C@H]3CC[C@H]3CC[C@@H]2C1 | 0.200 |
| C1CO[C@H]2C[C@H]3CC[C@@H]3CC[C@H]2C1 | 0.080 |

C5H7BO2 (±0.008 eV):

| isomer | ΔH relative to the lowest isomer listed (eV) |
| --- | --- |
| C#C/C=C(/C)B(O)O | 0.000 |
| C#C/C=C(\C)B(O)O | 0.079 |

C6H7F3N4O3S (±0.012 eV):

| isomer | ΔH relative to the lowest isomer listed (eV) |
| --- | --- |
| O=S(=O)(Nc1cnn[nH]1)[C@H]1C[C@@H]1OC(F)(F)F | 0.000 |
| O=S(=O)(Nc1cnn[nH]1)[C@H]1C[C@H]1OC(F)(F)F | 0.082 |

C11H11FO (±0.02 eV):

| isomer | ΔH relative to the lowest isomer listed (eV) |
| --- | --- |
| FC/C=C/C=C\Oc1ccccc1 | 0.522 |
| O=C[C@H](/C=C\F)Cc1ccccc1 | 0.000 |
| Fc1ccc(/C=C/C[C@H]2CO2)cc1 | 0.775 |